# Geometry, calculated (isolated molecules, Å, at the energy minimum)

34
C10H16F3N3O2
H -2.5688 0.9809 -2.5848
H -0.1661 -1.3046 3.2661
N -0.5748 -1.1611 2.3509
O 2.5653 2.8368 0.4099
H -1.9963 -1.2889 0.3116
C 1.4955 2.4386 -0.0093
H 0.1435 1.3277 2.7155
C 1.8621 -1.4466 -1.1938
H 1.0588 -1.9517 1.2337
H 1.7955 1.9198 2.4080
H -1.0083 -0.9423 -2.5476
N 0.5853 1.7517 0.7392
H -2.6116 -1.4709 -2.0682
H -1.1266 -1.9799 2.1353
H -0.2526 1.4484 -1.9265
H -1.3027 0.9583 0.8927
F 2.3979 -1.2529 -2.3890
C -1.2111 -1.3639 -0.4431
C -0.0432 -0.5172 0.0561
C 1.0024 1.2738 2.0499
H 2.3619 -0.1357 1.5205
C -0.4876 0.9542 0.1637
N 1.4795 -0.0954 2.0120
H 1.1629 2.6411 -1.0316
O 1.0116 -0.4491 -0.9538
C -1.0298 1.4715 -1.1634
C -2.1948 0.6052 -1.6325
H -3.0175 0.6757 -0.9153
C 0.5297 -1.0115 1.4080
C -1.7662 -0.8520 -1.7673
F 2.8721 -1.4990 -0.3106
H -1.3415 2.5093 -1.0370
H -0.9186 -2.4108 -0.5125
F 1.2942 -2.6595 -1.1868

Structure: N[C@@H]1NCN(C=O)[C@H]2CCCC[C@]12OC(F)(F)F

39
C10H20F2N4O2S
N -0.9425 -3.3489 -1.3205
H -1.2985 1.5861 2.9268
H -0.5526 2.9027 0.8025
H 0.9597 3.7918 0.8486
H -0.2673 1.6146 4.3461
C -2.0569 -0.0117 -1.9109
H -0.4816 0.3148 0.8087
C 0.3949 2.8967 2.7348
H 1.4088 2.9734 3.1381
H 1.4938 0.3644 3.1359
H -1.2086 -1.6184 -0.1151
H -1.8107 -3.8046 -1.0685
H 1.1929 1.6518 -0.3967
H -2.4281 0.4503 -0.9957
H 2.2355 1.6732 1.0328
H -0.1548 3.7707 3.0862
H 0.8993 -2.7265 -2.9945
S 1.3724 -1.0667 0.6489
H -0.0215 -0.5303 3.0926
H -0.3183 0.5902 -2.8797
H -2.5671 0.4352 -2.7601
H 2.0112 -0.5336 -1.3967
O 0.6537 -2.2063 1.1328
C 0.4718 0.3777 2.7487
F -0.4724 -1.7141 -4.0305
C -0.2556 1.6203 3.2558
N -2.3018 -1.4449 -1.8438
H -0.2474 -3.6618 -0.6514
N -0.5873 0.1959 -1.9889
C 0.0427 -1.1028 -1.7847
C 0.5189 -1.7174 -3.1046
N 1.2624 -1.0733 -0.9851
C -1.1168 -1.9266 -1.1594
H -2.2909 -1.8271 -2.7828
F 1.5067 -0.9185 -3.6135
O 2.7675 -0.9222 0.9172
C 0.4621 2.8920 1.2119
C 1.1977 1.6591 0.6933
C 0.5288 0.3950 1.2216

Structure: N[C@@H]1NCN[C@]1(NS(=O)(=O)C1CCCCC1)C(F)F

42
C15H22N4O
H -2.8624 -1.4310 0.8264
H 2.1146 1.6329 -0.1927
C -1.3264 0.0460 0.9904
C 3.3363 0.2693 0.8542
H 3.9903 0.4757 -1.0618
C -0.7312 -0.4999 2.2983
H 0.6999 2.3621 1.6023
C -2.1018 -0.9847 0.1754
C 0.3988 0.4824 2.6863
O -1.1907 -1.9936 -0.2530
H 1.0518 -1.0604 0.6399
H 1.2584 -0.0397 3.1064
H -4.6949 -0.1121 0.0151
H -0.3380 -1.5008 2.1259
C -2.8424 0.5403 -3.2223
H 5.1930 0.8457 1.4208
H 3.3182 -1.5368 -2.0222
C 1.0760 -0.2052 -0.0492
C 1.9753 0.8480 0.5608
C -4.1320 0.0624 -0.8929
H -0.3816 1.3896 -0.5014
H -2.3494 0.7452 -4.1639
C -0.1365 0.6892 0.2951
N 1.5455 -0.6328 -1.3490
H 3.2507 -0.5687 1.5514
H -1.6997 -2.6753 -0.6975
C 2.8838 -1.2139 -1.0783
H -1.1140 -0.3729 -2.3344
C 0.7694 1.2917 1.4251
C -2.1484 -0.0905 -2.1972
H 0.9520 -1.3816 -1.6936
C -4.7371 0.6879 -1.9765
H 4.2787 2.0656 0.8357
H -5.7707 1.0040 -1.9156
H -1.4873 -0.5815 3.0792
N -4.1170 0.9313 -3.1329
N 4.2564 1.2292 1.4059
C -2.8043 -0.3391 -0.9947
H 2.7936 -2.0890 -0.4204
N 3.8141 -0.3015 -0.4327
H 0.0453 1.1684 3.4548
H -2.0364 0.8441 1.2327

Structure: N[C@@H]1NCN[C@@H]2[C@@H]3[C@@H](CC[C@@H]3[C@H](O)c3ccncc3)[C@H]21

42
C15H22N4O
N -2.5942 3.0288 1.3919
H 1.5678 0.4197 0.8711
C -0.9838 1.4709 0.4787
H 1.1345 -2.2928 -3.9119
H -3.7143 1.0983 0.0598
C -0.3111 -0.5717 0.5315
O 1.4196 -2.8812 0.9424
H 2.9795 -1.5442 1.1661
H -2.1627 -0.0045 1.6450
C 1.0958 -0.5333 1.1337
H -1.7793 3.1799 -0.4969
H -3.5418 0.5598 -2.2507
H 0.0049 1.4385 2.9815
H 0.2037 0.6765 -1.2780
H -2.2183 1.7197 -2.3623
C 3.3028 -0.6309 -1.2892
C -2.7099 0.9997 -1.7046
C 1.7462 -1.8302 -3.1483
H 4.2635 0.2052 -3.0182
C -0.6175 0.4161 -0.6071
H 2.0069 -3.5801 0.6476
H 0.5423 -1.5587 2.9342
H -2.8409 2.3272 2.0796
H 1.7134 -0.2722 3.2252
N -1.7572 -0.0527 -1.3900
C -2.1470 2.3961 0.1731
C 0.8344 -0.5490 2.6425
C 2.0249 -1.6348 0.6349
H -3.4245 3.5783 1.2089
H -2.2373 -0.7873 -0.8847
C -1.1293 0.3181 1.5103
H 3.9562 -0.1307 -0.5856
N -3.2325 1.7404 -0.5625
C 2.2851 -1.4698 -0.8433
C 1.4925 -2.0852 -1.8048
C -0.3470 0.4169 2.8299
H -0.9504 0.1505 3.6966
H 0.6836 -2.7409 -1.5169
H -0.1139 2.0763 0.7381
N 2.7165 -1.0247 -3.5857
H -0.6372 -1.6006 0.3713
C 3.4759 -0.4417 -2.6534

Structure: N[C@@H]1NCN[C@@H]2[C@@H]3[C@@H](CC[C@H]3[C@@H](O)c3ccncc3)[C@@H]21

42
C15H22N4O
H 0.9403 -0.0564 0.4682
H 1.6031 1.6821 -1.0649
O -1.5582 -2.9698 -1.7044
C 1.6447 -0.2733 -3.5224
H -1.8023 -2.7118 -2.5973
H -1.6363 1.3696 -0.2829
C -0.8485 -1.8812 -1.1165
H -3.9072 -0.8195 -0.3827
H 1.4763 -3.2728 -1.2202
C 0.4763 -0.4673 -2.7914
H -0.3329 0.2422 -2.8896
H 1.2437 3.3012 2.1665
C -1.2917 0.0788 1.3621
C -1.0780 0.4448 -0.1089
H -0.7675 -0.8645 1.5546
H -0.4581 1.3632 4.3207
H 1.0058 2.0252 4.6334
C -1.7527 -0.6827 -0.8782
C 2.2206 2.1153 0.8358
N 1.7216 2.4065 2.1651
H -2.9285 -2.0856 0.3191
H 1.3386 0.4792 2.8319
H -3.1361 -0.7380 2.2758
H 3.4857 -2.7640 -2.5773
C 0.3458 0.8605 0.3152
C -0.2971 1.2321 1.6671
N 2.7098 -1.0733 -3.4525
H -0.8074 2.1911 1.5415
H 2.8638 2.9352 0.5247
C -2.7827 -0.1826 1.4086
H -2.1424 -0.3527 -1.8445
C -2.9484 -1.0195 0.0922
H 2.8310 1.2054 0.9133
C 1.4919 -2.4040 -1.8647
C 0.3857 -1.5604 -1.9345
N 0.2654 1.9627 3.9466
N 1.1593 1.9396 -0.1883
C 2.6156 -2.1223 -2.6287
H 1.7289 0.5721 -4.1937
H -3.3422 0.7513 1.3467
C 0.7797 1.4172 2.7076
H -0.5153 -2.2734 -0.1533

Structure: N[C@@H]1NCN[C@@H]2[C@@H]3[C@H](CC[C@@H]3[C@@H](O)c3ccncc3)[C@H]21

42
C12H20ClF3N2O3S
H 1.6044 -0.1305 -1.5377
H -1.5112 -2.4074 0.4475
H 2.0966 3.1386 -1.0827
H -1.9455 -1.3501 -1.6722
C 0.5996 1.5414 -2.4100
F -2.4548 -3.4686 2.5324
Cl 3.9173 3.5316 -2.5134
S 0.6086 -3.0628 2.4027
H 1.2630 1.1613 -0.3825
C 0.0045 0.7868 -3.5802
C -0.4089 -0.1019 -0.8114
H -1.6834 -0.4894 -3.9949
F -1.6782 -2.7009 4.3864
H -0.3161 -1.6538 -2.2688
H 1.3037 -0.2952 1.8224
C -1.1569 -1.5002 0.9433
H -0.3278 1.3963 3.2241
H -2.0275 0.8099 -2.8726
N 1.2575 -0.5029 2.8158
H -0.0842 2.3438 -2.1146
O 1.8303 2.1291 -2.8644
C -0.7344 -1.8378 2.3753
C 1.8196 -1.8053 3.0407
H -0.2147 -0.8343 4.2071
H -0.1883 1.4812 -4.3978
H 0.7435 0.0626 -3.9314
N -0.8111 0.6323 2.7690
C -1.0167 -0.8666 -1.9778
C 2.1835 3.2612 -2.1597
C -1.9435 -2.3844 3.1217
O 1.4313 4.3642 -2.4942
H -1.9705 -0.7704 0.9697
H 1.5236 4.4987 -3.4434
H 2.7583 -1.9295 2.5106
F -2.9300 -1.4617 3.1564
C 0.8620 0.6114 -1.2357
C -1.2729 0.0702 -3.1551
O -0.0484 -0.9537 0.2655
H -1.7638 0.6343 3.1094
C -0.1493 -0.6027 3.1382
H 1.9641 -1.9819 4.1034
H -1.1333 0.6370 -0.4408

Structure: N[C@@H]1NCS[C@@]1(CO[C@@H]1CCC[C@H](O[C@H](O)Cl)C1)C(F)(F)F